Calculated enthalpies of homolysis (isolated molecules, 298.15 K, some bonds left out, from a machine-learned potential, ±2 kJ/mol)

CCC1COC(S)C1

bond: radicals formed, enthalpy of homolysis (kJ/mol)
C-S: CCC1C[CH]OC1 + [SH], 298
C-C: [CH2]C + SC1C[CH]CO1, 363
S-H: CCC1COC([S])C1 + [H], 367
C-C: [CH3] + [CH2]C1COC(S)C1, 374
C-H: CCC1CO[C](S)C1 + [H], 385
C-H: CCC1[CH]OC(S)C1 + [H], 396
C-H: CC[C]1COC(S)C1 + [H], 404
C-H: CCC1[CH]C(S)OC1 + [H], 408
C-H: C[CH]C1COC(S)C1 + [H], 413
C-H: [CH2]CC1COC(S)C1 + [H], 425

Cc1cc(C(=O)O)on1

C-H: [CH2]c1cc(C(=O)O)on1 + [H], 393
C-C: Cc1c[c]on1 + O=[C]O, 453
C-O: Cc1cc([C]=O)on1 + [OH], 459
C-C: [CH3] + O=C(O)c1c[c]no1, 465
C-H: Cc1[c]c(C(=O)O)on1 + [H], 511

N#CC1=CC(F)C1

C-H: N#CC1=C[C](F)C1 + [H], 366
C-H: N#CC1=CC(F)[CH]1 + [H], 393
C-F: N#CC1=C[CH]C1 + [F], 419
C-H: N#CC1=[C]C(F)C1 + [H], 480
C-C: [C]#N + FC1C=[C]C1, 556

CN(CC(N)=O)[N+](=O)[O-]

N-N: C[N]CC(N)=O + O=[N+][O-], 187
C-C: [CH2]N(C)[N+](=O)[O-] + N[C]=O, 333
C-N: C[N][N+](=O)[O-] + [CH2]C(N)=O, 341
C-N: [CH3] + NC(=O)C[N][N+](=O)[O-], 358
C-H: CN([CH]C(N)=O)[N+](=O)[O-] + [H], 371
C-H: [CH2]N(CC(N)=O)[N+](=O)[O-] + [H], 392
C-N: CN(C[C]=O)[N+](=O)[O-] + [NH2], 418
N-H: CN(CC([NH])=O)[N+](=O)[O-] + [H], 473

COCc1cnn[nH]1

C-O: C[O] + [CH2]c1cnn[nH]1, 307
C-H: CO[CH]c1cnn[nH]1 + [H], 354
C-O: [CH3] + [O]Cc1cnn[nH]1, 354
C-H: [CH2]OCc1cnn[nH]1 + [H], 407
N-H: COCC1=CN=N[N]1 + [H], 451
C-C: [CH2]OC + [c]1cnn[nH]1, 454
C-H: COCc1[c]nn[nH]1 + [H], 501

CC(=O)c1coc(C)n1

C-C: [CH3] + Cc1nc([C]=O)co1, 367
C-H: [CH2]c1nc(C(C)=O)co1 + [H], 381
C-H: [CH2]C(=O)c1coc(C)n1 + [H], 400
C-C: C[C]=O + Cc1n[c]co1, 441
C-C: CC(=O)c1co[c]n1 + [CH3], 478
C-H: CC(=O)c1[c]oc(C)n1 + [H], 511

O=CC(CO)CC(=O)O

C-C: O=C[CH]CO + [CH2]C(=O)O, 325
C-C: O=C[CH]CC(=O)O + [CH2]O, 329
C-C: [CH]=O + O=C(O)C[CH]CO, 346
C-H: O=C[C](CO)CC(=O)O + [H], 373
C-H: O=[C]C(CO)CC(=O)O + [H], 376
C-H: O=CC([CH]O)CC(=O)O + [H], 388
C-C: [CH2]C(C=O)CO + O=[C]O, 388
C-H: O=CC([CH]C(=O)O)CO + [H], 393
C-O: [CH2]C(C=O)CC(=O)O + [OH], 398
O-H: [O]CC(C=O)CC(=O)O + [H], 445
C-O: O=[C]CC(C=O)CO + [OH], 462
O-H: [O]C(=O)CC(C=O)CO + [H], 462

CC(Br)=C=O

C-Br: C[C]=C=O + [Br], 271
C-H: [CH2]C(Br)=C=O + [H], 379
C-C: [CH3] + O=C=[C]Br, 383